Computed reaction enthalpies from bond strengths (isolated molecules, 298.15 K, bond dissociation enthalpies in kJ/mol, ±1.8 kJ/mol)

CC(S)CF + O -> CC(S)CO + F: ΔH -2.5 kJ/mol
  broken: C-F in CC(S)CF 469.9, O-H in O 496.4
  formed: C-O in CC(S)CO 398.5, F-H in F 570.3